# Computed geometry (isolated molecules, Å, at the energy minimum)

25
C7H13NO4
O 1.6390 1.0165 -0.6289
O -1.4229 1.6447 0.9648
H -2.7004 3.1405 1.6122
C 0.5682 -1.4486 -1.2639
H 1.7506 1.6717 1.8835
C 0.8112 1.2073 1.5859
C -2.4555 2.5712 0.7108
O -1.2217 -2.9913 -0.9421
H 0.4820 0.5194 2.3632
C 1.0316 0.4786 0.2787
N 0.6904 -3.7879 -1.8708
H 0.3148 -4.7130 -1.9603
H 1.6227 -3.5691 -2.1684
C 0.4559 -0.9049 0.1493
H -2.1698 3.2696 -0.0806
H -0.0030 -0.8010 -1.9361
H 0.1030 2.9892 0.6129
H 0.9851 -1.5576 0.8511
H -0.4063 2.8390 2.3092
O 1.9149 -1.5353 -1.6928
H 2.2450 -0.6294 -1.6786
C -0.2371 2.2846 1.3798
H -3.3267 2.0060 0.3951
C -0.0829 -2.8213 -1.3389
H -0.5880 -0.8787 0.4648

Structure: COCCC(=O)C[C@@H](O)C(N)=O